## Calculated conformers (gas phase, atoms numbered as in the SMILES, hydrogens last, ±0.4 kJ/mol)

### CO[C@@]1(N[C@@]23NC[C@@H]4O[C@]4(Cl)[C@@]2(NNCO)CCCS3)CNSC1

| conformer | shape | energy above the lowest (kJ/mol) |
| --- | --- | --- |
| 1 | C1-O2-C3-N4 57°; O2-C3-N4-C5 -172°; C3-N4-C5-N6 72°; C10-C12-N13-N14 56°; C12-N13-N14-C15 150° | 0.00 |
| 2 | C1-O2-C3-N4 75°; O2-C3-N4-C5 43°; C3-N4-C5-N6 55°; C10-C12-N13-N14 64°; C12-N13-N14-C15 154°; hydrogen bond N14-H···O9 2.21 Å | 9.87 |
| 3 | C1-O2-C3-N4 -79°; O2-C3-N4-C5 -71°; C3-N4-C5-N6 48°; C10-C12-N13-N14 54°; C12-N13-N14-C15 143° | 17.97 |
| 4 | C1-O2-C3-N4 165°; O2-C3-N4-C5 -44°; C3-N4-C5-N6 73°; C10-C12-N13-N14 56°; C12-N13-N14-C15 151°; hydrogen bond N14-H···O9 2.30 Å | 20.75 |
| 5 | C1-O2-C3-N4 -163°; O2-C3-N4-C5 93°; C3-N4-C5-N6 69°; C10-C12-N13-N14 73°; C12-N13-N14-C15 161°; hydrogen bond N14-H···O9 2.16 Å | 35.51 |

### CO[C@@]1(N[C@]23NC[C@@H]4O[C@]4(Cl)[C@]2(NNCO)CCCS3)CNSC1

| conformer | shape | energy above the lowest (kJ/mol) |
| --- | --- | --- |
| 1 | C1-O2-C3-N4 121°; O2-C3-N4-C5 -99°; C3-N4-C5-N6 -66°; C10-C12-N13-N14 46°; C12-N13-N14-C15 150°; hydrogen bond N4-H···O9 1.97 Å | 0.00 |
| 2 | C1-O2-C3-N4 -94°; O2-C3-N4-C5 53°; C3-N4-C5-N6 -54°; C10-C12-N13-N14 45°; C12-N13-N14-C15 149°; hydrogen bond N4-H···O9 1.94 Å | 2.29 |
| 3 | C1-O2-C3-N4 69°; O2-C3-N4-C5 163°; C3-N4-C5-N6 -55°; C10-C12-N13-N14 30°; C12-N13-N14-C15 136°; hydrogen bond N4-H···O9 1.91 Å; hydrogen bond O16-H···N6 1.95 Å | 23.22 |
| 4 | C1-O2-C3-N4 74°; O2-C3-N4-C5 63°; C3-N4-C5-N6 -39°; C10-C12-N13-N14 42°; C12-N13-N14-C15 120°; hydrogen bond N4-H···O9 2.04 Å; hydrogen bond O16-H···N6 1.85 Å | 25.29 |

### CC(=O)[C@@H](O)[C@@H](O)Cc1ccc([N+](=O)[O-])cc1

| conformer | shape | energy above the lowest (kJ/mol) |
| --- | --- | --- |
| 1 | C1-C2-C4-O5 176°; C2-C4-O5-H22 -1°; C2-C4-C6-O7 176°; C4-C6-O7-H24 51°; C4-C6-C8-C9 79°; hydrogen bond O5-H···O3 1.97 Å | 0.00 |
| 2 | C1-C2-C4-O5 174°; C2-C4-O5-H22 2°; C2-C4-C6-O7 68°; C4-C6-O7-H24 75°; C4-C6-C8-C9 -65°; hydrogen bond O5-H···O3 1.92 Å | 0.53 |
| 3 | C1-C2-C4-O5 174°; C2-C4-O5-H22 3°; C2-C4-C6-O7 66°; C4-C6-O7-H24 175°; C4-C6-C8-C9 180°; hydrogen bond O5-H···O3 1.92 Å | 2.88 |
| 4 | C1-C2-C4-O5 178°; C2-C4-O5-H22 2°; C2-C4-C6-O7 -179°; C4-C6-O7-H24 46°; C4-C6-C8-C9 176°; hydrogen bond O5-H···O3 1.99 Å; hydrogen bond O7-H···O5 2.22 Å | 3.64 |
| 5 | C1-C2-C4-O5 20°; C2-C4-O5-H22 176°; C2-C4-C6-O7 179°; C4-C6-O7-H24 177°; C4-C6-C8-C9 -177° | 7.82 |

### CC(=O)[C@@H](O)[C@H](O)Cc1ccc([N+](=O)[O-])cc1

| conformer | shape | energy above the lowest (kJ/mol) |
| --- | --- | --- |
| 1 | C1-C2-C4-O5 -174°; C2-C4-O5-H22 -9°; C2-C4-C6-O7 -54°; C4-C6-O7-H24 -54°; C4-C6-C8-C9 -61°; hydrogen bond O5-H···O3 1.96 Å | 0.00 |
| 2 | C1-C2-C4-O5 -173°; C2-C4-O5-H22 -10°; C2-C4-C6-O7 -56°; C4-C6-O7-H24 -52°; C4-C6-C8-C9 -165°; hydrogen bond O5-H···O3 1.96 Å | 9.19 |
| 3 | C1-C2-C4-O5 172°; C2-C4-O5-H22 3°; C2-C4-C6-O7 72°; C4-C6-O7-H24 172°; C4-C6-C8-C9 -174°; hydrogen bond O5-H···O3 1.95 Å | 10.80 |
| 4 | C1-C2-C4-O5 174°; C2-C4-O5-H22 1°; C2-C4-C6-O7 70°; C4-C6-O7-H24 173°; C4-C6-C8-C9 -174°; hydrogen bond O5-H···O3 1.95 Å | 10.84 |

### c1ccc(O[C@@H]2CC[C@H]3CCCCC[C@@H]3N2)cc1

| conformer | shape | energy above the lowest (kJ/mol) |
| --- | --- | --- |
| 1 | C3-C4-O5-C6 -176°; C4-O5-C6-C7 -167°; O5 on C6 equatorial; C10 on C9 equatorial; C14 on C15 equatorial | 0.00 |
| 2 | C3-C4-O5-C6 168°; C4-O5-C6-C7 -159°; O5 on C6 equatorial; C10 on C9 equatorial; C14 on C15 equatorial | 1.62 |
| 3 | C3-C4-O5-C6 -180°; C4-O5-C6-C7 -80°; O5 on C6 equatorial; C10 on C9 equatorial; C14 on C15 equatorial | 4.35 |
| 4 | C3-C4-O5-C6 71°; C4-O5-C6-C7 -173°; O5 on C6 equatorial; C10 on C9 equatorial; C14 on C15 equatorial | 5.10 |

### COC(=O)c1ccncc1Br

| conformer | shape | energy above the lowest (kJ/mol) |
| --- | --- | --- |
| 1 | C1-O2-C3-O4 1°; O2-C3-C5-C6 29° | 0.00 |
| 2 | C1-O2-C3-O4 -178°; O2-C3-C5-C6 -100° | 27.12 |

17
COC(=O)c1ccncc1Br conformer 1, 0.00 kJ/mol
C 0.73 -1.60 -2.68
O 0.04 -0.95 -1.60
C 0.85 -0.33 -0.73
O 2.05 -0.29 -0.84
C 0.07 0.28 0.39
C -1.14 -0.31 0.78
C -1.84 0.21 1.86
N -1.43 1.29 2.54
C -0.30 1.86 2.16
C 0.49 1.40 1.10
Br 2.04 2.38 0.69
H -0.04 -2.07 -3.27
H 1.28 -0.86 -3.26
H 1.43 -2.34 -2.29
H -1.51 -1.18 0.25
H -2.76 -0.24 2.18
H 0.02 2.74 2.71

17
COC(=O)c1ccncc1Br conformer 2, 27.12 kJ/mol
C -2.17 -0.97 -0.04
O -2.10 -0.06 -1.15
C -0.98 0.64 -1.36
O -0.91 1.43 -2.26
C 0.17 0.44 -0.40
C 0.39 1.36 0.62
C 1.49 1.18 1.45
N 2.36 0.18 1.32
C 2.15 -0.70 0.34
C 1.07 -0.60 -0.54
Br 0.88 -1.89 -1.90
H -3.18 -1.35 -0.05
H -1.97 -0.46 0.90
H -1.47 -1.79 -0.17
H -0.27 2.20 0.75
H 1.68 1.88 2.25
H 2.86 -1.50 0.24